Computed heats of reaction (isolated molecules, 298.15 K, ±0.6 kcal/mol)

| reaction | type | ΔH (kcal/mol) | ΔG (kcal/mol) |
| --- | --- | --- | --- |
| COOC(=O)CSC + C -> COOC(C)=O + CSC | exchange of groups with methane | 1.9 | -0.5 |
| COOC(=O)CSC + OO -> COOC(=O)CS(C)=O + O | oxidation of the sulfur atom with hydrogen peroxide | -51.5 | -49.8 |
| COOC(=O)CSC + ClCl -> COOC(=O)C(Cl)SC + Cl | chlorination of a saturated carbon | -24.8 | -24.1 |
| COOC(=O)CSC + [H][H] -> CO + CSCC(=O)O | reduction of the peroxide with hydrogen | -73.1 | -76.8 |
| COOC(=O)CSC + C -> CCSC + COOC=O | exchange of groups with methane | 8.9 | 6.7 |
| COOC(=O)CSC + ClCl -> CSCC(=O)OOCCl + Cl | chlorination of a saturated carbon | -29.5 | -28.6 |
| COOC(C)=O + ClCl -> COOC(=O)CCl + Cl | chlorination of a saturated carbon | -22.1 | -21.4 |
| COOC(C)=O + ClCl -> CC(=O)OOCCl + Cl | chlorination of a saturated carbon | -29.6 | -29.2 |
| COOC(C)=O + [H][H] -> CC(=O)O + CO | reduction of the peroxide with hydrogen | -73.8 | -77.2 |
| COOC(C)=O + C -> CC + COOC=O | exchange of groups with methane | 10.1 | 9.9 |
| CC(=O)OO[N+](=O)[O-] + C -> CC + O=COO[N+](=O)[O-] | exchange of groups with methane | 11.5 | 11.3 |
| CC(=O)OO[N+](=O)[O-] + ClCl -> O=C(CCl)OO[N+](=O)[O-] + Cl | chlorination of a saturated carbon | -20.5 | -19.7 |
| NCC(=O)OO[N+](=O)[O-] + C -> CCN + O=COO[N+](=O)[O-] | exchange of groups with methane | 10.8 | 9.3 |
| NCC(=O)OO[N+](=O)[O-] + C -> CC(=O)OO[N+](=O)[O-] + CN | exchange of groups with methane | 3.8 | 1.7 |
| NCC(=O)OO[N+](=O)[O-] + ClCl -> NC(Cl)C(=O)OO[N+](=O)[O-] + Cl | chlorination of a saturated carbon | -29.0 | -27.9 |
| O=C(CS)OO[N+](=O)[O-] + ClCl -> O=C(OO[N+](=O)[O-])C(S)Cl + Cl | chlorination of a saturated carbon | -23.5 | -22.6 |
| O=C(CS)OO[N+](=O)[O-] + C -> CC(=O)OO[N+](=O)[O-] + CS | exchange of groups with methane | -0.2 | -2.8 |
| O=C(CS)OO[N+](=O)[O-] + C -> CCS + O=COO[N+](=O)[O-] | exchange of groups with methane | 7.7 | 5.8 |
| CC(=O)OP(=O)(O)O + C -> CC + O=COP(=O)(O)O | exchange of groups with methane | 11.5 | 11.1 |
| CC(=O)OP(=O)(O)O + ClCl -> O=C(CCl)OP(=O)(O)O + Cl | chlorination of a saturated carbon | -21.8 | -21.2 |
| CC(=O)OP(=O)(O)O + O -> CC(=O)O + O=P(O)(O)O | hydrolysis of the phosphate | -3.9 | -5.3 |